## Geometry and vibrations, calculated (gas phase, Å, at the energy minimum)

### CN(/C=C/CF)CCC(=O)O, C7H12FNO2

Harmonic vibrations (cm^-1): 38, 47, 73, 87, 105, 157, 172, 198, 234, 304, 347, 382, 441, 490, 517, 538, 583, 632, 667, 798, 810, 835, 958, 968, 987, 993, 1021, 1066, 1129, 1150, 1157, 1173, 1214, 1241, 1270, 1299, 1327, 1333, 1379, 1396, 1405, 1430, 1440, 1465, 1467, 1495, 1507, 1516, 1530, 1703, 1812, 2997, 3018, 3056, 3056, 3097, 3108, 3109, 3123, 3143, 3158, 3190, 3770
Zero-point energy: 503 kJ/mol
Entropy at 298.15 K (vibrations below 60 cm^-1 counted as 60): 462.6 J/(mol K)
Rotational constants (GHz): 1.530, 0.556, 0.454

23
CN(/C=C/CF)CCC(=O)O
N -0.914 -0.100 0.092
C 0.804 0.012 -1.653
H 1.806 -1.668 3.317
C 1.420 -0.707 2.982
C -0.322 -0.798 -1.031
H 1.530 0.322 -0.903
H 0.666 -0.356 3.687
C 0.276 1.238 -2.346
H -0.856 0.297 2.110
H 0.055 -1.775 -0.714
H -1.098 -0.963 -1.775
C -2.345 0.124 0.046
H -2.600 0.622 -0.886
H 0.840 2.853 -3.086
F 2.501 0.187 3.062
O 1.258 2.115 -2.625
H -2.633 0.767 0.875
H 1.346 -0.576 -2.397
H 1.477 -1.258 0.854
O -0.873 1.433 -2.650
C 0.877 -0.768 1.608
H -2.911 -0.810 0.120
C -0.304 -0.189 1.313

### CN(/C=C\CF)CCC(=O)O, C7H12FNO2

Harmonic vibrations (cm^-1): 20, 38, 46, 79, 97, 143, 198, 258, 269, 326, 351, 407, 448, 501, 540, 576, 628, 660, 695, 738, 816, 832, 930, 966, 974, 988, 1002, 1062, 1085, 1116, 1152, 1171, 1219, 1252, 1267, 1297, 1314, 1329, 1392, 1401, 1422, 1442, 1464, 1472, 1480, 1495, 1510, 1530, 1541, 1691, 1816, 2999, 3049, 3058, 3082, 3086, 3111, 3125, 3134, 3141, 3174, 3197, 3764
Zero-point energy: 505 kJ/mol
Entropy at 298.15 K (vibrations below 60 cm^-1 counted as 60): 458.9 J/(mol K)
Rotational constants (GHz): 1.846, 0.573, 0.523

23
CN(/C=C\CF)CCC(=O)O
H -2.272 0.667 -0.393
H -1.521 1.003 -1.954
C -1.322 0.845 -0.894
H -1.570 -0.918 0.876
H 0.404 0.001 -2.586
O -1.512 1.602 1.883
C 1.555 -2.424 0.505
H 0.325 2.258 -0.701
C 0.666 -0.409 -1.611
H -1.272 2.982 -0.607
H 0.960 -1.447 -1.744
H 0.345 2.659 2.649
O 0.429 2.700 1.688
H 1.521 0.155 -1.224
F 1.525 -3.370 -0.542
C -0.658 2.085 1.186
H -0.228 -2.547 1.770
C -0.683 2.108 -0.319
H 2.158 -1.596 0.145
C -0.626 -1.095 0.376
N -0.498 -0.336 -0.757
C 0.192 -2.018 0.927
H 2.079 -2.905 1.328

### CN(/C=C\CF)CCCl, C6H11ClFN

Harmonic vibrations (cm^-1): 35, 54, 84, 94, 117, 222, 251, 279, 312, 326, 428, 446, 577, 695, 739, 779, 788, 850, 958, 972, 992, 1049, 1057, 1079, 1117, 1151, 1181, 1263, 1282, 1291, 1303, 1325, 1393, 1396, 1436, 1465, 1479, 1493, 1503, 1509, 1529, 1541, 1692, 3005, 3055, 3086, 3088, 3091, 3108, 3136, 3140, 3154, 3156, 3196
Zero-point energy: 441 kJ/mol
Entropy at 298.15 K (vibrations below 60 cm^-1 counted as 60): 430.4 J/(mol K)
Rotational constants (GHz): 4.101, 0.462, 0.444

20
CN(/C=C\CF)CCCl
H 2.422 0.663 -0.526
H -0.119 -1.248 1.976
H -2.808 2.286 -0.663
C 2.474 -0.133 0.212
Cl 4.110 -0.837 0.128
C 1.430 -1.202 -0.068
F -3.348 0.540 0.162
H 1.536 -2.012 0.654
H 0.094 -0.400 -2.019
H -1.548 -0.479 1.278
C -2.318 1.403 -0.259
H 1.602 -1.619 -1.060
C -0.423 -0.078 -1.122
H -1.705 0.988 -2.321
C -0.462 -0.449 1.320
H -1.774 1.688 0.637
H 2.359 0.290 1.207
C -1.456 0.774 -1.291
N 0.085 -0.678 -0.000
H -0.151 0.505 1.756

### CN(/C=C/CF)CCF, C6H11F2N

Harmonic vibrations (cm^-1): 42, 62, 99, 124, 144, 198, 245, 294, 346, 361, 438, 492, 509, 594, 809, 831, 880, 956, 964, 992, 1000, 1087, 1111, 1130, 1149, 1159, 1244, 1251, 1284, 1293, 1329, 1380, 1396, 1414, 1426, 1430, 1462, 1480, 1494, 1510, 1515, 1526, 1705, 3012, 3042, 3053, 3056, 3089, 3097, 3109, 3113, 3142, 3147, 3198
Zero-point energy: 444 kJ/mol
Entropy at 298.15 K (vibrations below 60 cm^-1 counted as 60): 420.1 J/(mol K)
Rotational constants (GHz): 3.649, 0.624, 0.602

20
CN(/C=C/CF)CCF
C 2.979 -0.659 0.492
H -2.207 1.574 -0.548
F 4.014 -0.243 -0.360
H 2.972 0.027 1.339
C 1.676 -0.655 -0.209
H -2.835 0.962 1.800
C 0.771 0.309 0.041
F -2.913 -0.639 0.587
C -0.845 -0.470 -1.576
H -0.082 -0.544 -2.350
H -1.776 -0.142 -2.029
H -1.012 2.052 0.655
H -1.001 -1.462 -1.141
H -1.435 -0.141 1.850
N -0.431 0.506 -0.591
H 1.494 -1.422 -0.947
H 0.994 1.053 0.799
H 3.259 -1.653 0.837
C -2.158 0.353 1.201
C -1.463 1.194 0.153

### CN(/C=C\CF)CCF, C6H11F2N

Harmonic vibrations (cm^-1): 40, 54, 86, 120, 132, 248, 265, 297, 327, 383, 454, 513, 577, 665, 742, 824, 875, 945, 969, 973, 997, 1071, 1096, 1113, 1136, 1157, 1236, 1266, 1287, 1304, 1315, 1393, 1400, 1425, 1440, 1466, 1468, 1492, 1508, 1511, 1530, 1541, 1692, 3026, 3038, 3052, 3087, 3093, 3099, 3113, 3139, 3142, 3146, 3192
Zero-point energy: 445 kJ/mol
Entropy at 298.15 K (vibrations below 60 cm^-1 counted as 60): 417.9 J/(mol K)
Rotational constants (GHz): 3.179, 0.766, 0.723

20
CN(/C=C\CF)CCF
C -1.030 -0.391 0.987
C 1.583 1.152 0.664
C -1.228 0.002 -1.445
H -2.298 -0.128 -1.279
F 1.041 1.197 2.998
H -1.123 -1.386 -3.091
C 1.727 0.495 1.987
H 0.705 1.558 -1.171
H -0.567 -1.376 1.073
H 1.340 -0.520 2.003
C 0.589 1.013 -0.240
H 2.351 1.862 0.392
H -0.808 0.195 1.876
H 2.771 0.476 2.290
F -0.979 -2.358 -1.338
H -2.108 -0.534 0.925
N -0.599 0.338 -0.188
C -0.678 -1.242 -2.107
H 0.407 -1.189 -2.197
H -1.096 0.836 -2.139

### CN(/C=C/CF)C[N+](=O)[O-], C5H9FN2O2

Harmonic vibrations (cm^-1): 38, 46, 78, 118, 137, 190, 223, 267, 343, 365, 381, 468, 517, 568, 610, 703, 817, 874, 897, 961, 983, 1021, 1044, 1130, 1152, 1154, 1250, 1259, 1300, 1336, 1348, 1388, 1401, 1416, 1434, 1461, 1487, 1494, 1518, 1532, 1625, 1723, 3031, 3054, 3101, 3105, 3106, 3139, 3164, 3169, 3200
Zero-point energy: 396 kJ/mol
Entropy at 298.15 K (vibrations below 60 cm^-1 counted as 60): 431.4 J/(mol K)
Rotational constants (GHz): 2.363, 0.619, 0.557

19
CN(/C=C/CF)C[N+](=O)[O-]
O 0.508 -0.953 2.296
H -0.918 1.322 0.195
F -3.518 -0.897 -0.871
N 0.863 0.289 -0.075
H 1.399 -0.892 -1.703
O 1.604 0.575 3.387
C 1.507 -0.889 -0.620
C -0.489 0.470 -0.318
H 1.076 -1.806 -0.212
H -0.867 -1.139 -1.640
C -2.672 0.094 -1.373
C -1.253 -0.265 -1.136
H -2.930 1.028 -0.876
N 1.142 0.082 2.373
H 2.566 -0.856 -0.377
H 2.490 0.935 1.032
C 1.407 0.872 1.074
H 0.986 1.852 1.279
H -2.901 0.179 -2.435